Computed reaction enthalpies from bond strengths (isolated molecules, 298.15 K, bond dissociation enthalpies in kJ/mol, from a machine-learned potential, ±2 kJ/mol)

C=CCSC=CC + chlorine (ClCl) → chloromethane (CCl) + C=CCSC=CCl; broken C-C in C=CCSC=CC 426, Cl-Cl in chlorine (ClCl) 242; formed C-Cl in chloromethane (CCl) 350, C-Cl in C=CCSC=CCl 400; ΔH 668 - 750 = -82 kJ/mol